Calculated torsional profiles (gas phase, the rest relaxed at each angle, atoms numbered as in the SMILES, hydrogens last, from a machine-learned potential, ±0.1 kcal/mol)

**Brc1cc(-c2cccs2)n[nH]1**

C3-C4-C5-C6 angle (degrees): energy (kcal/mol)
0: 0.0
60: 2.2
120: 2.2
180: 0.4
240: 2.2
300: 2.2

**SC1=CC1**

H5-S1-C2-C3 angle (degrees): energy (kcal/mol)
0: 0.0
60: 3.1
120: 2.8
180: 0.0
240: 2.8
300: 3.1

**CC(C)(C)[C@@H]1C=COC1**

C1-C2-C5-C6 angle (degrees): energy (kcal/mol)
0: 7.1
60: 0.0
120: 7.2
180: 0.0
240: 7.2
300: 0.0